Enthalpies of homolysis of COC(=O)c1cn[nH]c1 (calculated, isolated molecules, 298.15 K, machine-learned potential, ±2 kJ/mol)

| bond | radicals formed | enthalpy of homolysis (kJ/mol) |
| --- | --- | --- |
| C-H | COC(=O)c1[c][nH]nc1 + hydrogen atom, [H] | 505.5 |
| C-H | COC(=O)c1[c]n[nH]c1 + hydrogen atom, [H] | 496.0 |
| C-C | CO[C]=O + [c]1cn[nH]c1 | 486.0 |
| N-H | COC(=O)C1=C[N]N=C1 + hydrogen atom, [H] | 466.5 |
| C-O | methoxy radical, C[O] + O=[C]c1cn[nH]c1 | 420.5 |
| C-H | [CH2]OC(=O)c1cn[nH]c1 + hydrogen atom, [H] | 414.8 |
| C-O | methyl radical, [CH3] + [O]C(=O)c1cn[nH]c1 | 369.5 |